Calculated conformers (isolated molecules, atoms numbered as in the SMILES, hydrogens last, from a machine-learned potential, ±0.1 kcal/mol)

O=[N+]([O-])[C@H](NC(F)F)n1nnc(C(F)(F)F)n1

conformer: shape | relative energy (kcal/mol)
1: O1-N2-C4-N5 -168°; N2-C4-N5-C6 91°; C4-N5-C6-F7 -49°; N2-C4-N9-N10 -111°; N11-C12-C13-F14 -106° | 0.00
2: O1-N2-C4-N5 -102°; N2-C4-N5-C6 149°; C4-N5-C6-F7 -63°; N2-C4-N9-N10 -81°; N11-C12-C13-F14 -50° | 0.80
3: O1-N2-C4-N5 -95°; N2-C4-N5-C6 146°; C4-N5-C6-F7 53°; N2-C4-N9-N10 99°; N11-C12-C13-F14 -60° | 0.81
4: O1-N2-C4-N5 16°; N2-C4-N5-C6 89°; C4-N5-C6-F7 -59°; N2-C4-N9-N10 -111°; N11-C12-C13-F14 120° | 1.47
5: O1-N2-C4-N5 -80°; N2-C4-N5-C6 146°; C4-N5-C6-F7 65°; N2-C4-N9-N10 -82°; N11-C12-C13-F14 -172° | 1.66

O=[N+]([O-])[C@H](Nc1cnccc1F)c1ccccc1

1: O1-N2-C4-N5 33°; N2-C4-N5-C6 60°; C4-N5-C6-C7 16°; N2-C4-C13-C14 63° | 0.00
2: O1-N2-C4-N5 -151°; N2-C4-N5-C6 60°; C4-N5-C6-C7 -124°; N2-C4-C13-C14 -128° | 1.23
3: O1-N2-C4-N5 -149°; N2-C4-N5-C6 -180°; C4-N5-C6-C7 -20°; N2-C4-C13-C14 -90° | 2.77

O=[N+]([O-])[C@](O)(COC1CCCCCC1)n1nnc(Cl)n1

1: O1-N2-C4-O5 21°; N2-C4-O5-H21 -75°; N2-C4-C6-O7 73°; C4-C6-O7-C8 -108°; C6-O7-C8-C9 156°; hydrogen bond O5-H···O7 2.14 Å | 0.00
2: O1-N2-C4-O5 -180°; N2-C4-O5-H21 7°; N2-C4-C6-O7 56°; C4-C6-O7-C8 176°; C6-O7-C8-C9 -172°; hydrogen bond O5-H···O3 1.91 Å | 0.42
3: O1-N2-C4-O5 175°; N2-C4-O5-H21 22°; N2-C4-C6-O7 55°; C4-C6-O7-C8 100°; C6-O7-C8-C9 78°; hydrogen bond O5-H···O3 1.97 Å | 0.70
4: O1-N2-C4-O5 13°; N2-C4-O5-H21 -69°; N2-C4-C6-O7 68°; C4-C6-O7-C8 -167°; C6-O7-C8-C9 -157° | 0.72
5: O1-N2-C4-O5 -23°; N2-C4-O5-H21 58°; N2-C4-C6-O7 -179°; C4-C6-O7-C8 -96°; C6-O7-C8-C9 154° | 0.98

O=[N+]([O-])[C@H](O)CN1CCCC[C@H]2C[C@@H](CCO)C[C@H]21

1: O1-N2-C4-O5 15°; N2-C4-O5-H21 -89°; N2-C4-C6-N7 82°; C4-C6-N7-C8 -91°; C13-C14-C15-C16 177°; hydrogen bond O5-H···N7 2.04 Å | 0.00
2: O1-N2-C4-O5 16°; N2-C4-O5-H21 -88°; N2-C4-C6-N7 81°; C4-C6-N7-C8 -93°; C13-C14-C15-C16 -175°; hydrogen bond O5-H···N7 2.04 Å | 0.30
3: O1-N2-C4-O5 -166°; N2-C4-O5-H21 -89°; N2-C4-C6-N7 82°; C4-C6-N7-C8 -91°; C13-C14-C15-C16 68°; hydrogen bond O5-H···N7 2.03 Å | 1.88
4: O1-N2-C4-O5 17°; N2-C4-O5-H21 -87°; N2-C4-C6-N7 81°; C4-C6-N7-C8 -94°; C13-C14-C15-C16 68°; hydrogen bond O5-H···N7 2.06 Å | 2.24
5: O1-N2-C4-O5 -129°; N2-C4-O5-H21 -60°; N2-C4-C6-N7 -57°; C4-C6-N7-C8 -78°; C13-C14-C15-C16 178° | 2.27